Heats of reaction, computed (isolated molecules, 298.15 K, machine-learned potential, ±4 kJ/mol)

reaction: type | heat of reaction (kJ/mol) | Gibbs energy of reaction (kJ/mol) | log10 K
S=C(Nc1ccc(Cl)cc1)Nc1cccs1 + nitric acid, O[N+](=O)[O-] -> O=[N+]([O-])c1ccsc1NC(=S)Nc1ccc(Cl)cc1 + water, O: nitration of the aromatic ring with nitric acid | -143.1 | -131.8 | 23.1